**Interaction energies (computed, gas phase, molecules kept rigid in the shapes that they have in contact, zero with the same shapes far apart, machine-learned potential, ±0.4 kJ/mol)**

OC=O and bromomethane (CBr), C···Br:

distance (Å): interaction energy (kJ/mol)
3.39: -6
3.59: -13
3.79: -15
3.99: -14
4.19: -12
4.49: -9
4.79: -7
5.29: -4
5.79: -3
6.79: -1
7.79: -1
9.79: 0

acetic acid (CC(=O)O) and methane (C), H···C:

2.02: -1
2.22: -6
2.42: -7
2.62: -7
2.82: -6
3.12: -4
3.42: -3
3.92: -1
4.42: -1
5.42: 0
6.42: 0
8.42: 0